Heats of reaction (computed, isolated molecules, 298.15 K, machine-learned potential, ±2 kJ/mol):

{"reaction": "CC#CC=CS + water, O = CC#CC(O)CS", "type": "addition of water to the C=C bond", "heat_of_reaction_kj_per_mol": -19.2}
{"reaction": "C[Si](C)(C)C=CS + bromine, BrBr = C[Si](C)(C)C(Br)C(S)Br", "type": "addition of bromine to the C=C bond", "heat_of_reaction_kj_per_mol": -101.6}